# Proton affinities of FC(F)(F)OC1C=CNC=C1, computed (isolated molecules, 298.15 K, from a machine-learned potential, ±2 kJ/mol)

{"ion_formed": "FC(F)(F)OC1C=C[NH2+]C=C1", "atom": "N", "proton_affinity_kj_per_mol": 807}